Bond strengths (computed, gas phase, 298.15 K, ±0.5 kcal/mol):

C=CC(N=C=O)C(C)=O:

| bond | radicals formed | bond dissociation enthalpy (kcal/mol) |
| --- | --- | --- |
| C-C | C=C[CH]N=C=O + C[C]=O | 63.6 |
| C-N | C=C[CH]C(C)=O + [N]=C=O | 72.0 |
| C-H | C=C[C](N=C=O)C(C)=O + [H] | 74.3 |
| C-C | [CH]=C + CC(=O)[CH]N=C=O | 82.8 |
| C-C | C=CC([C]=O)N=C=O + [CH3] | 86.0 |
| C-H | [CH2]C(=O)C(C=C)N=C=O + [H] | 96.3 |
| C-H | C=[C]C(N=C=O)C(C)=O + [H] | 110.4 |
| C-H | [CH]=CC(N=C=O)C(C)=O + [H] | 111.4 |

ClCCC=CBr:

| bond | radicals formed | bond dissociation enthalpy (kcal/mol) |
| --- | --- | --- |
| C-C | [CH2]Cl + [CH2]C=CBr | 72.9 |
| C-Br | [CH]=CCCCl + [Br] | 80.7 |
| C-H | ClC[CH]C=CBr + [H] | 84.6 |
| C-Cl | [Cl] + [CH2]CC=CBr | 85.1 |
| C-H | Cl[CH]CC=CBr + [H] | 98.0 |
| C-C | [CH2]CCl + [CH]=CBr | 100.0 |
| C-H | ClCC[C]=CBr + [H] | 107.0 |
| C-H | ClCCC=[C]Br + [H] | 109.0 |

CC(=O)Oc1ccnc(C(N)=O)n1:

| bond | radicals formed | bond dissociation enthalpy (kcal/mol) |
| --- | --- | --- |
| C-O | C[C]=O + NC(=O)c1nccc([O])n1 | 86.2 |
| C-C | [CH3] + NC(=O)c1nccc(O[C]=O)n1 | 93.1 |
| C-C | CC(=O)Oc1ccn[c]n1 + N[C]=O | 96.7 |
| C-O | CC([O])=O + NC(=O)c1n[c]ccn1 | 98.3 |
| C-H | [CH2]C(=O)Oc1ccnc(C(N)=O)n1 + [H] | 98.5 |
| C-N | CC(=O)Oc1ccnc([C]=O)n1 + [NH2] | 102.5 |
| C-H | CC(=O)Oc1c[c]nc(C(N)=O)n1 + [H] | 108.3 |
| C-H | CC(=O)Oc1[c]cnc(C(N)=O)n1 + [H] | 114.8 |
| N-H | CC(=O)Oc1ccnc(C([NH])=O)n1 + [H] | 115.7 |

CC(C)(C)c1cc2ccc(S(C)(=O)=O)cc2o1:

| bond | radicals formed | bond dissociation enthalpy (kcal/mol) |
| --- | --- | --- |
| C-S | CC(C)(C)c1cc2ccc([S](=O)=O)cc2o1 + [CH3] | 71.6 |
| C-C | [CH3] + C[C](C)c1cc2ccc(S(C)(=O)=O)cc2o1 | 72.9 |
| C-S | CC(C)(C)c1cc2cc[c]cc2o1 + C[S](=O)=O | 84.2 |
| C-H | [CH2]C(C)(C)c1cc2ccc(S(C)(=O)=O)cc2o1 + [H] | 102.9 |
| C-H | [CH2]S(=O)(=O)c1ccc2cc(C(C)(C)C)oc2c1 + [H] | 104.0 |
| C-C | C[C](C)C + CS(=O)(=O)c1ccc2c[c]oc2c1 | 111.0 |
| C-H | CC(C)(C)c1cc2[c]cc(S(C)(=O)=O)cc2o1 + [H] | 113.8 |
| C-H | CC(C)(C)c1cc2c[c]c(S(C)(=O)=O)cc2o1 + [H] | 114.8 |
| C-H | CC(C)(C)c1cc2ccc(S(C)(=O)=O)[c]c2o1 + [H] | 116.7 |
| C-H | CC(C)(C)c1[c]c2ccc(S(C)(=O)=O)cc2o1 + [H] | 120.2 |

N#Cc1cccc2cc(CN)[nH]c12:

| bond | radicals formed | bond dissociation enthalpy (kcal/mol) |
| --- | --- | --- |
| C-N | [CH2]c1cc2cccc(C#N)c2[nH]1 + [NH2] | 72.1 |
| C-H | N#Cc1cccc2cc([CH]N)[nH]c12 + [H] | 81.1 |
| N-H | N#Cc1cccc2c1[N]C(CN)=C2 + [H] | 96.0 |
| N-H | N#Cc1cccc2cc(C[NH])[nH]c12 + [H] | 100.8 |
| C-C | N#Cc1cccc2c[c][nH]c12 + [CH2]N | 105.5 |
| C-H | N#Cc1cc[c]c2cc(CN)[nH]c12 + [H] | 113.2 |
| C-H | N#Cc1c[c]cc2cc(CN)[nH]c12 + [H] | 113.6 |
| C-H | N#Cc1[c]ccc2cc(CN)[nH]c12 + [H] | 114.7 |
| C-H | N#Cc1cccc2[c]c(CN)[nH]c12 + [H] | 120.2 |
| C-C | [C]#N + NCc1cc2ccc[c]c2[nH]1 | 136.8 |

COCC(C)C(C)=O:

| bond | radicals formed | bond dissociation enthalpy (kcal/mol) |
| --- | --- | --- |
| C-C | [CH2]OC + C[CH]C(C)=O | 77.6 |
| C-C | COC[CH]C(C)=O + [CH3] | 82.6 |
| C-C | C[CH]COC + C[C]=O | 83.2 |
| C-O | [CH3] + CC(=O)C(C)C[O] | 84.6 |
| C-C | COCC(C)[C]=O + [CH3] | 84.9 |
| C-O | C[O] + [CH2]C(C)C(C)=O | 87.3 |
| C-H | COC[C](C)C(C)=O + [H] | 90.2 |
| C-H | CO[CH]C(C)C(C)=O + [H] | 94.8 |
| C-H | [CH2]C(=O)C(C)COC + [H] | 96.3 |
| C-H | [CH2]OCC(C)C(C)=O + [H] | 96.7 |
| C-H | [CH2]C(COC)C(C)=O + [H] | 101.8 |

CC(C)(C)C(N)C(=O)NCC(=O)O:

| bond | radicals formed | bond dissociation enthalpy (kcal/mol) |
| --- | --- | --- |
| C-C | C[C](C)C + N[CH]C(=O)NCC(=O)O | 73.3 |
| C-N | CC(C)(C)[CH]C(=O)NCC(=O)O + [NH2] | 82.2 |
| C-C | CC(C)(C)[CH]N + O=[C]NCC(=O)O | 82.8 |
| C-H | CC(C)(C)C(N)C(=O)N[CH]C(=O)O + [H] | 84.9 |
| C-H | CC(C)(C)[C](N)C(=O)NCC(=O)O + [H] | 85.3 |
| C-C | [CH2]NC(=O)C(N)C(C)(C)C + O=[C]O | 85.6 |
| C-C | [CH3] + C[C](C)C(N)C(=O)NCC(=O)O | 87.2 |
| C-N | CC(C)(C)C(N)C([NH])=O + [CH2]C(=O)O | 93.2 |
| C-N | CC(C)(C)C(N)[C]=O + [NH]CC(=O)O | 97.4 |
| N-H | CC(C)(C)C([NH])C(=O)NCC(=O)O + [H] | 100.2 |
| C-H | [CH2]C(C)(C)C(N)C(=O)NCC(=O)O + [H] | 102.4 |
| C-O | CC(C)(C)C(N)C(=O)NC[C]=O + [OH] | 110.0 |
| O-H | CC(C)(C)C(N)C(=O)NCC([O])=O + [H] | 110.8 |
| N-H | CC(C)(C)C(N)C(=O)[N]CC(=O)O + [H] | 111.3 |

COCCC(N)SC:

| bond | radicals formed | bond dissociation enthalpy (kcal/mol) |
| --- | --- | --- |
| C-S | COCC[CH]N + C[S] | 66.1 |
| C-S | COCCC(N)[S] + [CH3] | 72.6 |
| C-N | COCC[CH]SC + [NH2] | 80.9 |
| C-C | [CH2]COC + CS[CH]N | 81.2 |
| C-O | [CH3] + CSC(N)CC[O] | 83.4 |
| C-C | [CH2]OC + [CH2]C(N)SC | 86.2 |
| C-O | C[O] + [CH2]CC(N)SC | 86.2 |
| C-H | COCC[C](N)SC + [H] | 89.7 |
| C-H | [CH2]SC(N)CCOC + [H] | 93.1 |
| C-H | CO[CH]CC(N)SC + [H] | 95.1 |
| C-H | [CH2]OCCC(N)SC + [H] | 96.6 |
| C-H | COC[CH]C(N)SC + [H] | 99.6 |
| N-H | COCCC([NH])SC + [H] | 99.7 |